Conformers of CC(C)(C)[C@]1(CC[C@H]2CC[C@](F)(S(C)(=O)=O)C2)CCCC[C@@H]1Br (computed, gas phase, atoms numbered as in the SMILES, hydrogens last, from a machine-learned potential, ±0.1 kcal/mol):

| conformer | shape | energy above the lowest (kcal/mol) |
| --- | --- | --- |
| 1 | C1-C2-C5-C6 -77°; C2-C5-C6-C7 -89°; C5-C6-C7-C8 167°; C6-C7-C8-C9 63°; C10-C11-S13-C14 63°; C2 on C5 equatorial; C6 on C5 axial; Br23 on C22 axial | 0.00 |
| 2 | C1-C2-C5-C6 84°; C2-C5-C6-C7 -170°; C5-C6-C7-C8 -163°; C6-C7-C8-C9 74°; C10-C11-S13-C14 178°; C2 on C5 axial; C6 on C5 equatorial; Br23 on C22 equatorial | 0.33 |
| 3 | C1-C2-C5-C6 42°; C2-C5-C6-C7 -87°; C5-C6-C7-C8 -159°; C6-C7-C8-C9 -51°; C10-C11-S13-C14 171°; C2 on C5 equatorial; C6 on C5 axial; Br23 on C22 axial | 1.15 |
| 4 | C1-C2-C5-C6 149°; C2-C5-C6-C7 61°; C5-C6-C7-C8 89°; C6-C7-C8-C9 69°; C10-C11-S13-C14 170°; C2 on C5 equatorial; C6 on C5 axial; Br23 on C22 axial | 1.31 |
| 5 | C1-C2-C5-C6 -34°; C2-C5-C6-C7 -171°; C5-C6-C7-C8 -169°; C6-C7-C8-C9 -55°; C10-C11-S13-C14 170°; C2 on C5 axial; C6 on C5 equatorial; Br23 on C22 equatorial | 2.08 |